Calculated conformers of C=C[C@H](CC(=O)O)OC/C=C/c1ccccc1 (gas phase, atoms numbered as in the SMILES, hydrogens last, ±0.1 kcal/mol)

| conformer | shape | ΔE (kcal/mol) |
| --- | --- | --- |
| 1 | C1-C2-C3-C4 -119°; C2-C3-C4-C5 174°; C3-C4-C5-O6 -137°; C4-C5-O7-H24 -3°; C2-C3-O8-C9 -72°; hydrogen bond O7-H···O8 1.78 Å | 0.00 |
| 2 | C1-C2-C3-C4 -119°; C2-C3-C4-C5 174°; C3-C4-C5-O6 -137°; C4-C5-O7-H24 -4°; C2-C3-O8-C9 -71°; hydrogen bond O7-H···O8 1.79 Å | 1.12 |
| 3 | C1-C2-C3-C4 -117°; C2-C3-C4-C5 61°; C3-C4-C5-O6 -122°; C4-C5-O7-H24 -180°; C2-C3-O8-C9 -71° | 1.49 |
| 4 | C1-C2-C3-C4 -121°; C2-C3-C4-C5 173°; C3-C4-C5-O6 -39°; C4-C5-O7-H24 178°; C2-C3-O8-C9 -70° | 1.89 |
| 5 | C1-C2-C3-C4 -104°; C2-C3-C4-C5 70°; C3-C4-C5-O6 48°; C4-C5-O7-H24 -180°; C2-C3-O8-C9 -153° | 2.08 |